## Conformers, computed (isolated molecules, atoms numbered as in the SMILES, hydrogens last, machine-learned potential, ±0.4 kJ/mol)

### Cc1cc[nH]c1SP(C)C

conformer: shape, energy above the lowest (kJ/mol)
- 1: N5-C6-S7-P8 -91°; C6-S7-P8-C9 51°, 0.00
- 2: N5-C6-S7-P8 -86°; C6-S7-P8-C9 -87°, 7.12
- 3: N5-C6-S7-P8 -98°; C6-S7-P8-C9 -172°, 10.04

### Cc1ccc(B(O)O)cc1C(=O)NCc1ccnnn1

- 1: C4-C5-B6-O7 -1°; C5-B6-O7-H26 0°; C5-B6-O8-H27 180°; C9-C10-C11-O12 -139°; C10-C11-N13-C14 176°, 0.00
- 2: C4-C5-B6-O7 -171°; C5-B6-O7-H26 2°; C5-B6-O8-H27 -179°; C9-C10-C11-O12 -34°; C10-C11-N13-C14 -171°, 5.36
- 3: C4-C5-B6-O7 -1°; C5-B6-O7-H26 180°; C5-B6-O8-H27 179°; C9-C10-C11-O12 -139°; C10-C11-N13-C14 176°, 7.28
- 4: C4-C5-B6-O7 -23°; C5-B6-O7-H26 -5°; C5-B6-O8-H27 -4°; C9-C10-C11-O12 -131°; C10-C11-N13-C14 -174°, 15.20
- 5: C4-C5-B6-O7 175°; C5-B6-O7-H26 -174°; C5-B6-O8-H27 178°; C9-C10-C11-O12 -131°; C10-C11-N13-C14 21°, 21.57

### Cc1ccc(B(O)OC(=O)Oc2cc[nH]c2)nc1

- 1: C4-C5-B6-O7 0°; C5-B6-O7-H24 180°; C5-B6-O8-C9 -180°; B6-O8-C9-O10 0°; O8-C9-O11-C12 -179°; hydrogen bond O7-H···O10 1.86 Å, 0.00
- 2: C4-C5-B6-O7 12°; C5-B6-O7-H24 -180°; C5-B6-O8-C9 21°; B6-O8-C9-O10 -131°; O8-C9-O11-C12 -171°, 18.65
- 3: C4-C5-B6-O7 13°; C5-B6-O7-H24 180°; C5-B6-O8-C9 18°; B6-O8-C9-O10 -130°; O8-C9-O11-C12 -171°, 18.84
- 4: C4-C5-B6-O7 -28°; C5-B6-O7-H24 -4°; C5-B6-O8-C9 -29°; B6-O8-C9-O10 -42°; O8-C9-O11-C12 176°, 23.18
- 5: C4-C5-B6-O7 28°; C5-B6-O7-H24 4°; C5-B6-O8-C9 28°; B6-O8-C9-O10 43°; O8-C9-O11-C12 -176°, 23.21

### Cc1ccc(B(O)O[Si](C)(C)C)cn1

- 1: C4-C5-B6-O7 178°; C5-B6-O7-H20 0°; C5-B6-O8-Si9 178°; B6-O8-Si9-C10 -180°, 0.00
- 2: C4-C5-B6-O7 2°; C5-B6-O7-H20 0°; C5-B6-O8-Si9 -179°; B6-O8-Si9-C10 -60°, 2.05
- 3: C4-C5-B6-O7 -165°; C5-B6-O7-H20 -179°; C5-B6-O8-Si9 34°; B6-O8-Si9-C10 -103°, 6.15
- 4: C4-C5-B6-O7 -175°; C5-B6-O7-H20 180°; C5-B6-O8-Si9 93°; B6-O8-Si9-C10 180°, 10.03